## Geometry (computed, isolated molecules, Å, at the energy minimum)

43
C14H20BN3O3S2
C -0.5982 -0.0485 -2.2810
C 1.4185 2.1995 4.0645
H -2.5417 0.7922 -1.7501
C 0.8780 -0.7621 -0.2719
H 1.6653 -0.7348 -3.5477
H 2.4196 2.5030 3.7864
C -0.2615 0.6768 3.7730
C -1.5522 0.6763 -1.3067
C 1.8766 -2.3332 -2.0788
H -1.1170 -2.9413 -3.9694
N 0.9642 1.0930 3.4571
H -0.7010 -0.4863 -4.9038
S 0.7613 -2.5367 -0.6529
H -2.0763 0.9861 4.9084
H -2.4537 -1.7517 -1.2745
N -0.6692 0.5001 -4.7142
H -0.3842 -2.0780 1.9157
H 1.1246 0.9592 -1.5298
C -0.4549 0.9527 -3.4570
H -0.4981 1.1524 -5.4587
H 0.2046 0.7680 1.0183
C 0.8201 -0.0851 -1.6415
N -0.7009 -0.4937 3.1959
H -1.1633 1.6705 -1.0928
S -1.8150 -0.1983 0.2514
C 0.6925 2.9361 4.9794
H 1.0599 -1.1613 2.3461
C -0.5976 2.4974 5.2893
C -1.0862 1.3601 4.6869
O -2.2797 -2.0754 -2.1685
H 2.8396 -0.4098 -2.2841
C 1.8585 -0.8405 -2.4813
B -1.1843 -1.4866 -2.7106
H 2.8773 -2.6536 -1.7995
C -0.0870 -0.2595 0.7882
H 1.1127 3.8220 5.4299
C 0.0080 -1.0738 2.0786
H -1.2090 3.0412 5.9956
H 1.8800 -0.5870 0.1353
H -1.6967 -0.6283 3.2095
O -0.1852 2.1216 -3.2351
O -0.6592 -2.1085 -3.8247
H 1.5107 -2.9743 -2.8748
SMILES: NC(=O)[C@]1(B(O)O)CS[C@@H](CNc2ccccn2)[C@H]2SCC[C@H]21

30
C9H14BrN3O3
C -0.4315 1.4196 1.5517
C -0.4501 -0.7854 0.4695
H 0.0502 2.0578 2.2887
H 2.2135 3.5807 -1.4264
C 0.0954 -2.3678 -1.2494
C -0.3307 2.0883 0.1784
C 1.1084 2.5463 -0.1078
H -1.4914 1.3573 1.8050
H -0.7413 1.6787 -1.9167
H 0.9343 0.0611 -0.9020
C -0.1518 -0.1218 -0.8590
H 0.1076 -4.9527 1.3060
N 1.3089 3.1570 -1.3119
C -0.8808 1.2014 -0.9478
O 2.0149 2.3066 0.6616
H -0.2115 -0.9829 -2.7310
Br -1.4197 3.7349 0.2291
O 0.2184 -4.3280 0.5813
H 0.5346 3.6341 -1.7398
C -0.1062 -3.1196 1.1071
N -0.5484 -1.1666 -1.7946
H -0.0432 -0.4492 2.5574
H -1.9491 1.0439 -0.7973
H -1.5368 -0.8135 0.6128
N 0.0315 -2.1329 0.1969
O -0.4513 -2.9730 2.2589
H 1.2577 0.0540 1.4720
C 0.1765 0.0079 1.5954
H -0.4484 -3.2668 -1.5263
H 1.1405 -2.4696 -1.5617
SMILES: NC(=O)[C@]1(Br)CC[C@H]2[C@H](C1)NCN2C(=O)O

47
C16H24BrF2N3O
C 3.9188 1.3551 2.9701
C 0.0438 0.5708 4.3070
C 2.6394 1.0377 0.8818
H -1.0356 1.0833 1.7292
H 2.8197 -0.0252 1.0598
F 3.8153 0.0644 3.4041
C -2.4593 -3.0573 -2.6019
C 0.5788 0.2977 2.8838
H -0.8828 1.1443 4.2637
H 0.8884 2.1767 0.2552
H 0.6989 2.4137 2.6928
C -1.9644 -0.6765 -2.3099
H 2.8332 2.8472 2.0227
H 2.0948 0.9269 4.9632
N -2.5385 0.5337 -5.0542
C -1.2745 -2.6582 -3.5063
H 0.7793 -0.8786 0.2703
C -1.4090 -1.1469 -3.6643
Br 0.3107 -0.3062 -4.0863
H 1.5651 1.1340 -0.9751
C 2.6799 1.7828 2.2237
C -2.4145 -0.7875 -4.7672
H -3.9438 -1.4588 -2.5702
C -0.3930 0.1973 1.7303
H -3.2172 -3.5908 -3.1685
O -3.1183 -1.6423 -5.2662
H 3.4714 1.3902 0.2690
H -1.0454 -0.6720 1.8486
C 1.3350 1.1933 0.0903
H 4.8206 1.4188 2.3597
H -1.7868 1.1606 -4.8303
C 0.3012 0.1006 0.3758
H -0.3293 -2.8673 -3.0129
H -2.1157 -3.7040 -1.7979
H -1.2928 -3.1513 -4.4740
F 4.1166 2.1265 4.0737
H -0.0904 -0.2797 4.9712
H 1.1237 2.4024 5.1110
C -3.0341 -1.7378 -2.0402
H -3.1317 0.7663 -5.8307
H -3.2659 -1.7881 -0.9779
C 1.3770 1.6134 3.0026
N -0.7419 0.2283 -0.6521
H 1.2588 -0.5571 2.9079
H -2.3364 0.3477 -2.3279
C 1.2656 1.4874 4.5414
N -0.9149 -0.8155 -1.2951
SMILES: NC(=O)[C@]1(Br)CCC[C@H]1/N=N/[C@H]1CC[C@H](C(F)F)[C@@H]2CC[C@H]2C1

47
C16H24BrF2N3O
H 1.6457 3.2380 2.7137
F 0.8250 -0.6633 6.1011
H -1.0169 -1.7672 0.7560
H -1.4765 -0.4331 2.7602
C 0.4063 -0.7126 3.7677
C -0.6635 -1.1598 2.7712
H -0.5625 -3.0360 -5.8331
H 0.9790 0.4993 -4.6902
H -0.7872 1.9700 -5.0546
H -0.8898 1.5418 2.6328
H -0.3527 2.5144 4.0010
H -2.6982 0.7184 -4.4379
C -1.0885 -1.3104 -4.9368
H 2.8974 1.1766 2.6798
H 0.7785 -1.2312 -2.9970
H -0.7796 2.5429 -3.3881
C -0.1720 -1.4148 1.3522
H 2.3364 0.7224 0.3577
C 0.5431 0.8414 -3.7526
N -0.0803 0.0372 -1.5489
C -1.2810 -0.6627 -3.5583
H 1.2576 -1.3999 3.6977
H 0.7932 2.7035 1.2582
Br -2.3531 -1.8661 -2.4437
O -1.2609 -0.6669 -5.9524
H 0.5694 -2.2186 1.3533
H -1.1016 -2.0934 3.1346
H 1.3037 1.4036 -3.2139
H -2.3553 0.9765 -2.7173
C -0.1371 -0.8987 5.1673
C 1.8169 0.1829 1.1547
C 1.0937 2.4145 2.2651
C -1.9212 0.7165 -3.6789
C 0.4349 -0.2106 0.6378
N 0.6112 -0.6254 -0.7647
H -0.2544 0.6382 0.6585
C 0.0996 -0.3801 -2.9432
F -1.1431 -0.0115 5.4110
C 1.8514 1.0679 2.3912
N -0.6128 -2.5821 -4.9384
C -0.7443 1.6555 -4.0158
H -0.5304 -1.8994 5.3473
C 0.9280 0.7122 3.5916
H -0.7348 -3.1567 -4.1241
H 2.3910 -0.7313 1.3294
H 1.4528 0.9871 4.5069
C -0.0170 1.8711 3.1917
SMILES: NC(=O)[C@]1(Br)CCC[C@H]1/N=N/[C@H]1CC[C@H](C(F)F)[C@@H]2CC[C@@H]2C1

42
C18H20N2O2
H -3.1258 -5.0673 2.2132
C -1.7760 -2.5039 -0.3527
C -2.0634 -3.2117 1.9644
H -1.0974 -1.7074 4.8522
H -0.8624 3.3782 -1.4403
H -1.7084 2.3871 -2.5838
C 0.8425 1.5913 -0.5166
C 2.0959 0.7771 -0.8981
H 2.7421 0.7405 -0.0169
C -0.8442 -1.1314 1.5294
O 0.3396 1.5404 1.8476
N -0.9706 2.5034 -1.9136
H -0.1737 -0.0700 3.2426
O -0.3723 0.3574 -2.1894
C 2.8503 1.4110 -2.0610
C -0.6979 -0.9395 2.8849
C 3.2505 2.8457 -1.7420
H 1.3886 3.7748 -2.2633
C 0.2547 0.9713 0.7756
H 3.7738 3.2924 -2.5878
N -0.2980 -0.2560 0.5794
H 1.8093 -0.2434 -1.1430
C -2.9370 -4.5633 0.1480
H 0.3881 3.6374 0.0646
H 2.3237 4.6863 -1.0927
H 3.9467 2.8454 -0.8981
H 1.8829 3.0137 0.6608
C 2.0254 3.6773 -1.3798
C -2.7492 -4.3565 1.4893
C -0.2046 1.4320 -1.6249
H -2.2839 -3.7188 4.0507
H -3.4614 -5.4418 -0.2003
H 2.2170 1.3933 -2.9525
C -1.5538 -2.2713 1.0300
H 3.7315 0.8102 -2.2893
H -2.6085 -3.7752 -1.8378
C -1.8872 -2.9939 3.3528
C -1.2285 -1.8790 3.7931
H -0.3230 -0.5525 -0.3845
H -1.4381 -1.8001 -1.1019
C 1.2526 3.0377 -0.2284
C -2.4497 -3.6211 -0.7800
SMILES: NC(=O)C1(C(=O)Nc2cccc3ccccc23)CCCCC1